**Calculated conformers of COC(=O)[C@@H]1CC[C@@H]1NS(=O)(=O)[C@@H]1C[C@@H]2NC[C@H]2CN1 (gas phase, atoms numbered as in the SMILES, hydrogens last, ±0.004 eV)**

conformer: shape | relative energy (eV)
- 1: C1-O2-C3-O4 1°; O2-C3-C5-C6 -164°; C7-C8-N9-S10 125°; C8-N9-S10-O11 -149°; N9-S10-C13-C14 82°; S10 on C13 equatorial; N16 on C15 equatorial; C17 on C18 equatorial | 0.000
- 2: C1-O2-C3-O4 1°; O2-C3-C5-C6 -114°; C7-C8-N9-S10 170°; C8-N9-S10-O11 4°; N9-S10-C13-C14 74°; S10 on C13 equatorial; N16 on C15 equatorial; C17 on C18 equatorial; hydrogen bond N9-H···O4 2.18 Å | 0.051
- 3: C1-O2-C3-O4 5°; O2-C3-C5-C6 -146°; C7-C8-N9-S10 180°; C8-N9-S10-O11 -11°; N9-S10-C13-C14 -46°; S10 on C13 equatorial; N16 on C15 equatorial; C17 on C18 equatorial | 0.078
- 4: C1-O2-C3-O4 -1°; O2-C3-C5-C6 -98°; C7-C8-N9-S10 90°; C8-N9-S10-O11 -150°; N9-S10-C13-C14 57°; S10 on C13 equatorial; N16 on C15 equatorial; C17 on C18 equatorial; hydrogen bond N9-H···O4 2.16 Å | 0.090